Bonds broken and formed (computed, isolated molecules, 298.15 K, bond dissociation enthalpies in kJ/mol, machine-learned potential, ±2 kJ/mol)

C=CCS(=O)(=O)NCC1CC1 + CCl → C + C=CCS(=O)(=O)NCC1(Cl)CC1: ΔH -23 kJ/mol
  broken: H-C in C=CCS(=O)(=O)NCC1CC1 451, C-Cl in CCl 350
  formed: H-C in C 438, C-Cl in C=CCS(=O)(=O)NCC1(Cl)CC1 386

OC(O)(CCl)c1ccncc1 + ClCl → Cl + OC(O)(c1ccncc1)C(Cl)Cl: ΔH -103 kJ/mol
  broken: H-C in OC(O)(CCl)c1ccncc1 418, Cl-Cl in ClCl 242
  formed: H-Cl in Cl 431, C-Cl in OC(O)(c1ccncc1)C(Cl)Cl 332